Calculated conformers of CN[C@@H]1NC[C@@H]2CC[C@H](C)[C@@H]21 (gas phase, atoms numbered as in the SMILES, hydrogens last, ±0.4 kJ/mol):

conformer: shape | relative energy (kJ/mol)
1: C1-N2-C3-N4 -69° | 0.00
2: C1-N2-C3-N4 -69° | 0.08
3: C1-N2-C3-N4 -70° | 0.56
4: C1-N2-C3-N4 -164° | 4.78
5: C1-N2-C3-N4 -171° | 8.92